## Enthalpies of isomers, computed (isolated molecules, 298.15 K, ±1 kJ/mol)

### C14H19NO4

isomer: enthalpy above the lowest of these (kJ/mol)
- Cc1ccccc1O[C@@H]1CC[C@@]1(C[C@H](C)O)[N+](=O)[O-]: 0.0
- Cc1ccccc1O[C@@H]1CC[C@@]1(C[C@@H](C)O)[N+](=O)[O-]: 5.8
- Cc1ccccc1O[C@@H]1CC[C@]1(C[C@H](C)O)[N+](=O)[O-]: 8.1
- Cc1ccccc1O[C@@H]1CC[C@]1(C[C@@H](C)O)[N+](=O)[O-]: 9.1

### C9H12N2O3

- CO/C(CC(N)=O)=N/Cc1ccco1: 0.0
- CO/C(CC(N)=O)=N\Cc1ccco1: 10.2

### C7H9NO2

- C=CO[C@@H](/C=C\O)CC#N: 0.0
- C=CO[C@@H](/C=C/O)CC#N: 6.1